**Calculated effects of one substituent (isolated molecules, 298.15 K, machine-learned potential, ±0.6 kcal/mol)**

**Bond dissociation enthalpy**

substituent: molecule; product; bond dissociation enthalpy (kcal/mol)
- 4-pyridyl: OCCCCCc1ccncc1; OCC[CH]CCc1ccncc1 + [H]; 97.3
- phenoxy: OCCCCCOc1ccccc1; OCC[CH]CCOc1ccccc1 + [H]; 97.8
- difluoromethyl: OCCCCCC(F)F; OCC[CH]CCC(F)F + [H]; 98.8
- cyanomethyl: N#CCCCCCCO; N#CCCC[CH]CCO + [H]; 97.9
- amino: NCCCCCO; NCC[CH]CCO + [H]; 95.6
- nitro: O=[N+]([O-])CCCCCO; O=[N+]([O-])CC[CH]CCO + [H]; 98.3
- H: CCCCCO; CC[CH]CCO + [H]; 98.6
- 2-hydroxyethyl: OCCCCCCCO; OCC[CH]CCCCO + [H]; 97.7
- fluoromethyl: OCCCCCCF; OCC[CH]CCCF + [H]; 98.7
- dimethylphosphino: CP(C)CCCCCO; CP(C)CC[CH]CCO + [H]; 99.2
- ethynyl: C#CCCCCCO; C#CCC[CH]CCO + [H]; 97.0
- hydroxy: OCCCCCO; OCC[CH]CCO + [H]; 96.5

substituent: molecule; product; bond dissociation enthalpy (kcal/mol)
- carbamoyl: NC(=O)CNC(=O)C(N)Oc1ccccc1; NC(=O)CN[C]=O + N[CH]Oc1ccccc1; 84.6
- isopropenyl: C=C(C)CNC(=O)C(N)Oc1ccccc1; C=C(C)CN[C]=O + N[CH]Oc1ccccc1; 83.8
- cyclobutyl: NC(Oc1ccccc1)C(=O)NCC1CCC1; N[CH]Oc1ccccc1 + O=[C]NCC1CCC1; 85.3
- H: CNC(=O)C(N)Oc1ccccc1; CN[C]=O + N[CH]Oc1ccccc1; 83.8
- methyl: CCNC(=O)C(N)Oc1ccccc1; CCN[C]=O + N[CH]Oc1ccccc1; 83.7
- acetamido: CC(=O)NCNC(=O)C(N)Oc1ccccc1; CC(=O)NCN[C]=O + N[CH]Oc1ccccc1; 84.2

**Exchange of chlorine for hydroxyl with O**

substituent: molecule; product; reaction enthalpy (kcal/mol)
- benzyl: SCCC(Cl)Cc1ccccc1; OC(CCS)Cc1ccccc1 + Cl; 4.4
- trimethylsilyl: C[Si](C)(C)C(Cl)CCS; C[Si](C)(C)C(O)CCS + Cl; 9.7
- hydroxymethyl: OCC(Cl)CCS; OCC(O)CCS + Cl; 4.7
- propargyl: C#CCC(Cl)CCS; C#CCC(O)CCS + Cl; 3.9
- H: SCCCCl; OCCCS + Cl; 6.9
- cyanomethyl: N#CCC(Cl)CCS; N#CCC(O)CCS + Cl; 5.0